## Conformers (calculated, gas phase, atoms numbered as in the SMILES, hydrogens last, machine-learned potential, ±0.1 kcal/mol)

### CC(C)[C@H]1[C@@H](CCc2cnccn2)CC[C@H]2CCC[C@@H]21

conformer,shape,energy above the lowest (kcal/mol)
1,C1-C2-C4-C5 40°; C4-C5-C6-C7 -170°; C5-C6-C7-C8 61°; C6-C7-C8-C9 -109°; C2 on C4 equatorial; C6 on C5 axial; C17 on C16 equatorial; C19 on C20 equatorial,0.00
2,C1-C2-C4-C5 157°; C4-C5-C6-C7 -161°; C5-C6-C7-C8 -179°; C6-C7-C8-C9 -111°; C2 on C4 equatorial; C6 on C5 axial; C17 on C16 equatorial; C19 on C20 equatorial,0.54
3,C1-C2-C4-C5 38°; C4-C5-C6-C7 -161°; C5-C6-C7-C8 -77°; C6-C7-C8-C9 129°; C2 on C4 equatorial; C6 on C5 axial; C17 on C16 equatorial; C19 on C20 equatorial,1.12
4,C1-C2-C4-C5 47°; C4-C5-C6-C7 -179°; C5-C6-C7-C8 -87°; C6-C7-C8-C9 132°; C2 on C4 equatorial; C6 on C5 axial; C17 on C16 equatorial; C19 on C20 equatorial,1.38
5,C1-C2-C4-C5 -93°; C4-C5-C6-C7 179°; C5-C6-C7-C8 174°; C6-C7-C8-C9 177°; C2 on C4 equatorial; C6 on C5 axial; C17 on C16 equatorial; C19 on C20 equatorial,1.97

### CS[C@H](N)C(=O)NCP(C)C

conformer,shape,energy above the lowest (kcal/mol)
1,C1-S2-C3-N4 58°; S2-C3-N4-H16 82°; S2-C3-C5-O6 151°; C3-C5-N7-C8 -173°; C5-N7-C8-P9 103°; hydrogen bond N4-H···O6 2.15 Å,0.00
2,C1-S2-C3-N4 66°; S2-C3-N4-H16 -86°; S2-C3-C5-O6 97°; C3-C5-N7-C8 178°; C5-N7-C8-P9 107°,0.31
3,C1-S2-C3-N4 -167°; S2-C3-N4-H16 72°; S2-C3-C5-O6 -53°; C3-C5-N7-C8 176°; C5-N7-C8-P9 -98°,0.76
4,C1-S2-C3-N4 -167°; S2-C3-N4-H16 -42°; S2-C3-C5-O6 -55°; C3-C5-N7-C8 -177°; C5-N7-C8-P9 105°,1.10

### COc1cccc(NCc2nncc3cnc4c(c23)CCC4)c1

conformer,shape,energy above the lowest (kcal/mol)
1,C1-O2-C3-C4 0°; C6-C7-N8-C9 -165°; C7-N8-C9-C10 165°; N8-C9-C10-N11 -10°,0.00
2,C1-O2-C3-C4 1°; C6-C7-N8-C9 -164°; C7-N8-C9-C10 -176°; N8-C9-C10-N11 -101°,0.38
3,C1-O2-C3-C4 0°; C6-C7-N8-C9 -18°; C7-N8-C9-C10 -166°; N8-C9-C10-N11 11°,0.63
4,C1-O2-C3-C4 -2°; C6-C7-N8-C9 20°; C7-N8-C9-C10 -178°; N8-C9-C10-N11 -101°,0.83
5,C1-O2-C3-C4 178°; C6-C7-N8-C9 166°; C7-N8-C9-C10 82°; N8-C9-C10-N11 -117°,0.99

### C[C@]1(B(O)O)CCC[C@H]1N

conformer,shape,energy above the lowest (kcal/mol)
1,C1-C2-B3-O4 99°; C2-B3-O4-H14 2°; C2-B3-O5-H15 -3°; C8-C9-N10-H23 -168°; hydrogen bond O4-H···N10 1.86 Å,0.00
2,C1-C2-B3-O4 142°; C2-B3-O4-H14 0°; C2-B3-O5-H15 3°; C8-C9-N10-H23 -70°; hydrogen bond O4-H···N10 1.83 Å,1.81
3,C1-C2-B3-O4 -94°; C2-B3-O4-H14 -5°; C2-B3-O5-H15 -177°; C8-C9-N10-H23 -171°,2.08
4,C1-C2-B3-O4 -163°; C2-B3-O4-H14 -178°; C2-B3-O5-H15 178°; C8-C9-N10-H23 -176°,5.45
5,C1-C2-B3-O4 138°; C2-B3-O4-H14 177°; C2-B3-O5-H15 -178°; C8-C9-N10-H23 66°,6.28

### C[C@]1(B(O)O)CCC[C@@H]1N

conformer,shape,energy above the lowest (kcal/mol)
1,C1-C2-B3-O4 85°; C2-B3-O4-H14 3°; C2-B3-O5-H15 -2°; C8-C9-N10-H23 68°; hydrogen bond O4-H···N10 1.98 Å,0.00
2,C1-C2-B3-O4 -119°; C2-B3-O4-H14 -1°; C2-B3-O5-H15 -179°; C8-C9-N10-H23 177°,2.56
3,C1-C2-B3-O4 177°; C2-B3-O4-H14 -179°; C2-B3-O5-H15 179°; C8-C9-N10-H23 -51°,5.03
4,C1-C2-B3-O4 -137°; C2-B3-O4-H14 -176°; C2-B3-O5-H15 178°; C8-C9-N10-H23 -58°,5.38
5,C1-C2-B3-O4 -66°; C2-B3-O4-H14 178°; C2-B3-O5-H15 180°; C8-C9-N10-H23 54°,5.52

### C=C[C@H](OC(=O)CCCO)c1ccncc1

conformer,shape,energy above the lowest (kcal/mol)
1,C1-C2-C3-O4 -1°; C2-C3-O4-C5 156°; C3-O4-C5-O6 -2°; O4-C5-C7-C8 164°; C5-C7-C8-C9 -78°; hydrogen bond O10-H···O6 2.25 Å,0.00
2,C1-C2-C3-O4 -124°; C2-C3-O4-C5 161°; C3-O4-C5-O6 -4°; O4-C5-C7-C8 -148°; C5-C7-C8-C9 60°,0.25
3,C1-C2-C3-O4 0°; C2-C3-O4-C5 161°; C3-O4-C5-O6 -8°; O4-C5-C7-C8 -129°; C5-C7-C8-C9 59°,0.41
4,C1-C2-C3-O4 -125°; C2-C3-O4-C5 164°; C3-O4-C5-O6 -3°; O4-C5-C7-C8 -160°; C5-C7-C8-C9 66°,0.41
5,C1-C2-C3-O4 -1°; C2-C3-O4-C5 154°; C3-O4-C5-O6 -4°; O4-C5-C7-C8 166°; C5-C7-C8-C9 -70°,0.56